Computed effects of one substituent (gas phase, 298.15 K, from a machine-learned potential, ±0.02 eV)

**Bond dissociation enthalpy**

| substituent | molecule | product | bond dissociation enthalpy (eV) |
| --- | --- | --- | --- |
| ethynyl | C#CCOC(=S)CCC | C#C[CH2] + CCCC([O])=S | 2.148 |
| 4-nitrophenyl | CCCC(=S)OCc1ccc([N+](=O)[O-])cc1 | CCCC([O])=S + [CH2]c1ccc([N+](=O)[O-])cc1 | 2.189 |
| 4-(trifluoromethyl)phenyl | CCCC(=S)OCc1ccc(C(F)(F)F)cc1 | CCCC([O])=S + [CH2]c1ccc(C(F)(F)F)cc1 | 2.220 |
| carboxy | CCCC(=S)OCC(=O)O | CCCC([O])=S + [CH2]C(=O)O | 2.500 |
| dimethylphosphino | CCCC(=S)OCP(C)C | CCCC([O])=S + [CH2]P(C)C | 2.503 |
| methylsulfonyl | CCCC(=S)OCS(C)(=O)=O | CCCC([O])=S + [CH2]S(C)(=O)=O | 2.673 |
| H | CCCC(=S)OC | CCCC([O])=S + [CH3] | 2.709 |
| benzyl | CCCC(=S)OCCc1ccccc1 | CCCC([O])=S + [CH2]Cc1ccccc1 | 2.877 |

| substituent | molecule | product | bond dissociation enthalpy (eV) |
| --- | --- | --- | --- |
| isopropyl | CC(C)CC(O)[SiH3] | CC(C)C[CH][SiH3] + [OH] | 3.776 |
| H | CC(O)[SiH3] | C[CH][SiH3] + [OH] | 3.798 |
| bromo | OC([SiH3])CBr | [OH] + [SiH3][CH]CBr | 3.827 |
| ethynyl | C#CCC(O)[SiH3] | C#CC[CH][SiH3] + [OH] | 3.880 |
| 4-fluorophenyl | OC([SiH3])Cc1ccc(F)cc1 | [OH] + Fc1ccc(C[CH][SiH3])cc1 | 3.887 |
| chloro | OC([SiH3])CCl | [OH] + [SiH3][CH]CCl | 3.898 |
| acetyl | CC(=O)CC(O)[SiH3] | CC(=O)C[CH][SiH3] + [OH] | 3.922 |

**Hydrolysis of the C(=O)-N bond with O**

| substituent | molecule | product | reaction enthalpy (eV) |
| --- | --- | --- | --- |
| methyl | CCC(=O)N(C)CC | CCC(=O)O + CCNC | 0.222 |
| ethyl | CCCC(=O)N(C)CC | CCCC(=O)O + CCNC | 0.223 |
| isopropyl | CCN(C)C(=O)CC(C)C | CC(C)CC(=O)O + CCNC | 0.227 |
| H | CCN(C)C(C)=O | CC(=O)O + CCNC | 0.229 |
| benzyl | CCN(C)C(=O)CCc1ccccc1 | CCNC + O=C(O)CCc1ccccc1 | 0.286 |
| hydroxymethyl | CCN(C)C(=O)CCO | CCNC + O=C(O)CCO | 0.296 |
| trifluoromethyl | CCN(C)C(=O)CC(F)(F)F | CCNC + O=C(O)CC(F)(F)F | 0.299 |
| fluoro | CCN(C)C(=O)CF | CCNC + O=C(O)CF | 0.309 |
| formyl | CCN(C)C(=O)CC=O | CCNC + O=CCC(=O)O | 0.318 |
| ethynyl | C#CCC(=O)N(C)CC | C#CCC(=O)O + CCNC | 0.319 |
| bromo | CCN(C)C(=O)CBr | CCNC + O=C(O)CBr | 0.372 |
| cyano | CCN(C)C(=O)CC#N | CCNC + N#CCC(=O)O | 0.373 |